## Bond lengths and angles, calculated (isolated molecules, atoms numbered as in the SMILES, hydrogens last)

### CC(=O)CC/N=C\CCl

{"bond": "C1-C2", "length_angstrom": 1.504}
{"bond": "C2=O3", "length_angstrom": 1.213}
{"bond": "C2-C4", "length_angstrom": 1.513}
{"bond": "C4-C5", "length_angstrom": 1.519}
{"bond": "C5-N6", "length_angstrom": 1.453}
{"bond": "N6=C7", "length_angstrom": 1.269}
{"bond": "C7-C8", "length_angstrom": 1.502}
{"bond": "C8-Cl9", "length_angstrom": 1.790}

{"angle": "C1-C2-O3", "value_degrees": 121.9}
{"angle": "C1-C2-C4", "value_degrees": 116.5}
{"angle": "O3-C2-C4", "value_degrees": 121.6}
{"angle": "C2-C4-C5", "value_degrees": 112.9}
{"angle": "C4-C5-N6", "value_degrees": 108.7}
{"angle": "C5-N6-C7", "value_degrees": 121.5}
{"angle": "N6-C7-C8", "value_degrees": 129.5}
{"angle": "C7-C8-Cl9", "value_degrees": 108.6}

### CC(=O)CC/N=C\[N+](=O)[O-]

{"bond": "C1-C2", "length_angstrom": 1.504}
{"bond": "C2=O3", "length_angstrom": 1.211}
{"bond": "C2-C4", "length_angstrom": 1.516}
{"bond": "C4-C5", "length_angstrom": 1.514}
{"bond": "C5-N6", "length_angstrom": 1.457}
{"bond": "N6=C7", "length_angstrom": 1.247}
{"bond": "C7-N8", "length_angstrom": 1.496}
{"bond": "N8=O9", "length_angstrom": 1.221}
{"bond": "N8-O10", "length_angstrom": 1.221}

{"angle": "C1-C2-O3", "value_degrees": 122.2}
{"angle": "C1-C2-C4", "value_degrees": 116.5}
{"angle": "O3-C2-C4", "value_degrees": 121.3}
{"angle": "C2-C4-C5", "value_degrees": 112.0}
{"angle": "C4-C5-N6", "value_degrees": 108.3}
{"angle": "C5-N6-C7", "value_degrees": 124.9}
{"angle": "N6-C7-N8", "value_degrees": 126.1}
{"angle": "C7-N8-O9", "value_degrees": 115.0}
{"angle": "C7-N8-O10", "value_degrees": 118.8}
{"angle": "O9-N8-O10", "value_degrees": 126.2}

### CC(=O)CC/N=C/c1ccc(C(F)(F)F)cc1

{"bond": "C1-C2", "length_angstrom": 1.505}
{"bond": "C2=O3", "length_angstrom": 1.212}
{"bond": "C2-C4", "length_angstrom": 1.516}
{"bond": "C4-C5", "length_angstrom": 1.519}
{"bond": "C5-N6", "length_angstrom": 1.453}
{"bond": "N6=C7", "length_angstrom": 1.271}
{"bond": "C7-C8", "length_angstrom": 1.471}
{"bond": "C8:C9", "length_angstrom": 1.399}
{"bond": "C9:C10", "length_angstrom": 1.382}
{"bond": "C10:C11", "length_angstrom": 1.396}
{"bond": "C11-C12", "length_angstrom": 1.499}
{"bond": "C12-F13", "length_angstrom": 1.340}
{"bond": "C12-F14", "length_angstrom": 1.335}
{"bond": "C12-F15", "length_angstrom": 1.341}
{"bond": "C11:C16", "length_angstrom": 1.386}
{"bond": "C16:C17", "length_angstrom": 1.392}
{"bond": "C17:C8", "length_angstrom": 1.392}

{"angle": "C1-C2-O3", "value_degrees": 122.0}
{"angle": "C1-C2-C4", "value_degrees": 116.3}
{"angle": "O3-C2-C4", "value_degrees": 121.7}
{"angle": "C2-C4-C5", "value_degrees": 112.9}
{"angle": "C4-C5-N6", "value_degrees": 109.3}
{"angle": "C5-N6-C7", "value_degrees": 116.8}
{"angle": "N6-C7-C8", "value_degrees": 121.9}
{"angle": "C7-C8-C9", "value_degrees": 121.2}
{"angle": "C7-C8-C17", "value_degrees": 119.2}
{"angle": "C9-C8-C17", "value_degrees": 119.5}
{"angle": "C8-C9-C10", "value_degrees": 120.1}
{"angle": "C9-C10-C11", "value_degrees": 119.8}
{"angle": "C10-C11-C12", "value_degrees": 118.4}
{"angle": "C10-C11-C16", "value_degrees": 120.6}